**Vibrations (computed, gas phase, harmonic)**

**CC(C)(C)[C@@H]1NC(=O)[C@@H]1C(F)F, C8H13F2NO**

Harmonic vibrations (cm^-1): 59, 90, 100, 127, 157, 215, 236, 251, 274, 302, 304, 333, 359, 383, 398, 458, 505, 541, 585, 616, 690, 753, 817, 860, 952, 959, 966, 968, 995, 1037, 1056, 1069, 1097, 1126, 1165, 1183, 1212, 1240, 1255, 1290, 1311, 1318, 1387, 1395, 1400, 1403, 1411, 1435, 1450, 1491, 1497, 1501, 1515, 1523, 1534, 1862, 3024, 3026, 3034, 3039, 3100, 3103, 3106, 3108, 3112, 3127, 3135, 3136, 3608
Zero-point energy: 544.7 kJ/mol
Entropy at 298.15 K (vibrations below 60 cm^-1 counted as 60): 455.3 J/(mol K)
Rotational constants (GHz): 1.243, 0.785, 0.554

**CC(C)(C)[C@@H]1NC(=O)[C@H]1C(F)F, C8H13F2NO**

Harmonic vibrations (cm^-1): 43, 71, 74, 111, 155, 190, 220, 254, 261, 289, 299, 315, 357, 386, 402, 447, 503, 536, 549, 655, 707, 750, 813, 922, 944, 954, 956, 962, 972, 1030, 1039, 1056, 1083, 1110, 1171, 1177, 1208, 1236, 1256, 1292, 1312, 1329, 1383, 1391, 1404, 1408, 1416, 1424, 1436, 1489, 1491, 1493, 1513, 1516, 1526, 1857, 3025, 3030, 3038, 3062, 3100, 3106, 3108, 3109, 3111, 3113, 3118, 3132, 3624
Zero-point energy: 543.2 kJ/mol
Entropy at 298.15 K (vibrations below 60 cm^-1 counted as 60): 463.8 J/(mol K)
Rotational constants (GHz): 1.202, 0.762, 0.574

**C(=C/C1CC1)/C=N\c1ccncc1, C11H12N2**

Harmonic vibrations (cm^-1): 3, 40, 59, 60, 142, 202, 222, 279, 312, 385, 433, 450, 507, 593, 595, 677, 694, 762, 778, 793, 806, 833, 859, 868, 870, 914, 962, 965, 974, 1001, 1006, 1010, 1055, 1076, 1082, 1082, 1100, 1126, 1206, 1206, 1220, 1229, 1248, 1255, 1288, 1350, 1355, 1411, 1444, 1470, 1476, 1512, 1523, 1601, 1634, 1663, 1691, 3136, 3140, 3149, 3153, 3170, 3172, 3190, 3201, 3205, 3206, 3237, 3250
Zero-point energy: 541.7 kJ/mol
Entropy at 298.15 K (vibrations below 60 cm^-1 counted as 60): 453.9 J/(mol K)
Rotational constants (GHz): 2.434, 0.304, 0.303

**CS[C@@H]1NCC[C@@H](CC(=O)[C@@H]2CCC[C@H]3SCC[C@@H]32)C[C@H]1F, C17H28FNOS2**

Harmonic vibrations (cm^-1): 7, 19, 30, 55, 65, 84, 92, 105, 112, 150, 158, 168, 173, 191, 212, 225, 246, 266, 293, 324, 325, 345, 352, 387, 392, 402, 432, 448, 457, 472, 502, 522, 560, 586, 603, 640, 699, 727, 741, 747, 783, 793, 804, 832, 848, 855, 869, 887, 890, 896, 915, 937, 954, 973, 976, 977, 988, 995, 1010, 1026, 1052, 1056, 1064, 1070, 1087, 1096, 1100, 1121, 1132, 1137, 1160, 1171, 1183, 1189, 1196, 1214, 1236, 1243, 1250, 1255, 1263, 1280, 1284, 1295, 1298, 1307, 1319, 1324, 1330, 1336, 1355, 1363, 1370, 1373, 1386, 1388, 1389, 1395, 1399, 1400, 1418, 1422, 1430, 1452, 1478, 1489, 1490, 1492, 1493, 1495, 1500, 1503, 1506, 1508, 1514, 1760, 2984, 2990, 3006, 3022, 3026, 3036, 3036, 3038, 3038, 3044, 3048, 3052, 3059, 3063, 3064, 3069, 3070, 3074, 3082, 3088, 3088, 3094, 3101, 3118, 3119, 3128, 3144, 3553
Zero-point energy: 1145.8 kJ/mol
Entropy at 298.15 K (vibrations below 60 cm^-1 counted as 60): 652.2 J/(mol K)
Rotational constants (GHz): 0.554, 0.096, 0.089